Calculated bond strengths (isolated molecules, 298.15 K, from a machine-learned potential, ±0.6 kcal/mol)

**CCCCC(Cl)CN**

bond: radicals formed; bond dissociation enthalpy (kcal/mol)
- C-C: [CH3] + [CH2]CCC(Cl)CN; 89.6
- C-C: [CH2]C + [CH2]CC(Cl)CN; 88.8
- C-C: [CH2]CC + [CH2]C(Cl)CN; 89.0
- C-C: [CH2]CCC + NC[CH]Cl; 88.9
- C-Cl: CCCC[CH]CN + [Cl]; 87.4
- C-C: CCCC[CH]Cl + [CH2]N; 82.0
- C-N: [CH2]C(Cl)CCCC + [NH2]; 86.4
- C-H: [CH2]CCCC(Cl)CN + [H]; 101.4
- C-H: C[CH]CCC(Cl)CN + [H]; 98.8
- C-H: CC[CH]CC(Cl)CN + [H]; 99.2
- C-H: CCC[CH]C(Cl)CN + [H]; 98.4
- C-H: CCCC[C](Cl)CN + [H]; 97.3
- C-H: CCCCC(Cl)[CH]N + [H]; 91.2
- N-H: CCCCC(Cl)C[NH] + [H]; 101.1

**CSC(O)C(=O)OCC(N)=O**

- C-S: [CH3] + NC(=O)COC(=O)C(O)[S]; 77.1
- C-S: C[S] + NC(=O)COC(=O)[CH]O; 60.5
- C-O: CS[CH]C(=O)OCC(N)=O + [OH]; 83.6
- C-C: CS[CH]O + NC(=O)CO[C]=O; 88.6
- C-O: CSC(O)[C]=O + NC(=O)C[O]; 101.4
- C-O: CSC(O)C([O])=O + [CH2]C(N)=O; 84.0
- C-C: [CH2]OC(=O)C(O)SC + N[C]=O; 88.5
- C-N: CSC(O)C(=O)OC[C]=O + [NH2]; 102.2
- C-H: [CH2]SC(O)C(=O)OCC(N)=O + [H]; 96.1
- C-H: CS[C](O)C(=O)OCC(N)=O + [H]; 85.1
- O-H: CSC([O])C(=O)OCC(N)=O + [H]; 107.5
- C-H: CSC(O)C(=O)O[CH]C(N)=O + [H]; 95.8
- N-H: CSC(O)C(=O)OCC([NH])=O + [H]; 116.6

**CC(C)(Cl)CC=O**

- C-C: [CH3] + C[C](Cl)CC=O; 87.5
- C-Cl: C[C](C)CC=O + [Cl]; 83.7
- C-C: C[C](C)Cl + [CH2]C=O; 79.2
- C-C: [CH2]C(C)(C)Cl + [CH]=O; 82.2
- C-H: [CH2]C(C)(Cl)CC=O + [H]; 102.0
- C-H: CC(C)(Cl)[CH]C=O + [H]; 92.9
- C-H: CC(C)(Cl)C[C]=O + [H]; 89.0

**CC(=O)NC1CN(N(C)C)CCO1**

- C-C: [CH3] + CN(C)N1CCOC(N[C]=O)C1; 87.9
- C-N: C[C]=O + CN(C)N1CCOC([NH])C1; 95.7
- C-N: CC([NH])=O + CN(C)N1C[CH]OCC1; 97.9
- N-N: CC(=O)NC1C[N]CCO1 + C[N]C; 58.4
- C-N: C[N]N1CCOC(NC(C)=O)C1 + [CH3]; 64.8
- C-H: [CH2]C(=O)NC1CN(N(C)C)CCO1 + [H]; 98.4
- N-H: CC(=O)[N]C1CN(N(C)C)CCO1 + [H]; 108.4
- C-H: CC(=O)N[C]1CN(N(C)C)CCO1 + [H]; 95.4
- C-H: CC(=O)NC1[CH]N(N(C)C)CCO1 + [H]; 93.1
- C-H: [CH2]N(C)N1CCOC(NC(C)=O)C1 + [H]; 94.1
- C-H: CC(=O)NC1CN(N(C)C)[CH]CO1 + [H]; 93.7
- C-H: CC(=O)NC1CN(N(C)C)C[CH]O1 + [H]; 96.6

**N#Cc1ccc(CSCCCl)cc1**

- C-C: [C]#N + ClCCSCc1cc[c]cc1; 133.6
- C-C: N#Cc1cc[c]cc1 + [CH2]SCCCl; 96.6
- C-S: [CH2]c1ccc(C#N)cc1 + [S]CCCl; 61.5
- C-S: N#Cc1ccc(C[S])cc1 + [CH2]CCl; 75.0
- C-C: [CH2]SCc1ccc(C#N)cc1 + [CH2]Cl; 81.9
- C-Cl: [CH2]CSCc1ccc(C#N)cc1 + [Cl]; 83.4
- C-H: N#Cc1[c]cc(CSCCCl)cc1 + [H]; 114.6
- C-H: N#Cc1c[c]c(CSCCCl)cc1 + [H]; 114.0
- C-H: N#Cc1ccc([CH]SCCCl)cc1 + [H]; 82.8
- C-H: N#Cc1ccc(CS[CH]CCl)cc1 + [H]; 92.5
- C-H: N#Cc1ccc(CSC[CH]Cl)cc1 + [H]; 96.4

**CCOc1cc(CNc2ccc3sccc3c2)cc2onnc12**

- C-C: [CH3] + [CH2]Oc1cc(CNc2ccc3sccc3c2)cc2onnc12; 91.4
- C-O: [CH2]C + [O]c1cc(CNc2ccc3sccc3c2)cc2onnc12; 66.8
- C-O: CC[O] + [c]1cc(CNc2ccc3sccc3c2)cc2onnc12; 103.4
- C-C: CCOc1c[c]cc2onnc12 + [CH2]Nc1ccc2sccc2c1; 94.1
- C-N: [CH2]c1cc(OCC)c2nnoc2c1 + [NH]c1ccc2sccc2c1; 60.2
- C-N: CCOc1cc(C[NH])cc2onnc12 + [c]1ccc2sccc2c1; 100.6
- C-H: [CH2]COc1cc(CNc2ccc3sccc3c2)cc2onnc12 + [H]; 102.2
- C-H: C[CH]Oc1cc(CNc2ccc3sccc3c2)cc2onnc12 + [H]; 97.3
- C-H: CCOc1[c]c(CNc2ccc3sccc3c2)cc2onnc12 + [H]; 114.4
- C-H: CCOc1cc([CH]Nc2ccc3sccc3c2)cc2onnc12 + [H]; 78.9
- N-H: CCOc1cc(C[N]c2ccc3sccc3c2)cc2onnc12 + [H]; 87.2
- C-H: CCOc1cc(CNc2[c]cc3sccc3c2)cc2onnc12 + [H]; 113.5
- C-H: CCOc1cc(CNc2c[c]c3sccc3c2)cc2onnc12 + [H]; 113.4
- C-H: CCOc1cc(CNc2ccc3s[c]cc3c2)cc2onnc12 + [H]; 117.1
- C-H: CCOc1cc(CNc2ccc3sc[c]c3c2)cc2onnc12 + [H]; 115.7
- C-H: CCOc1cc(CNc2[c]c3ccsc3cc2)cc2onnc12 + [H]; 112.8
- C-H: CCOc1cc(CNc2ccc3sccc3c2)[c]c2onnc12 + [H]; 116.6

**NCOc1cccc(C(=O)O)c1**

- C-N: [NH2] + [CH2]Oc1cccc(C(=O)O)c1; 89.6
- C-O: [CH2]N + [O]c1cccc(C(=O)O)c1; 66.8
- C-O: NC[O] + O=C(O)c1c[c]ccc1; 101.9
- C-C: NCOc1c[c]ccc1 + O=[C]O; 106.9
- C-O: NCOc1cccc([C]=O)c1 + [OH]; 109.4
- N-H: [NH]COc1cccc(C(=O)O)c1 + [H]; 103.3
- C-H: N[CH]Oc1cccc(C(=O)O)c1 + [H]; 95.9
- C-H: NCOc1[c]ccc(C(=O)O)c1 + [H]; 112.3
- C-H: NCOc1c[c]cc(C(=O)O)c1 + [H]; 112.8
- C-H: NCOc1cc[c]c(C(=O)O)c1 + [H]; 114.8
- O-H: NCOc1cccc(C([O])=O)c1 + [H]; 109.4
- C-H: NCOc1[c]c(C(=O)O)ccc1 + [H]; 112.7

**FC(COc1ccccc1)c1ccco1**

- C-F: [F] + [CH](COc1ccccc1)c1ccco1; 97.3
- C-C: F[CH]c1ccco1 + [CH2]Oc1ccccc1; 76.1
- C-O: [CH2]C(F)c1ccco1 + [O]c1ccccc1; 67.1
- C-O: [O]CC(F)c1ccco1 + [c]1ccccc1; 101.7
- C-C: F[CH]COc1ccccc1 + [c]1ccco1; 112.0
- C-H: F[C](COc1ccccc1)c1ccco1 + [H]; 86.4
- C-H: FC([CH]Oc1ccccc1)c1ccco1 + [H]; 95.7
- C-H: FC(COc1[c]cccc1)c1ccco1 + [H]; 113.1
- C-H: FC(COc1c[c]ccc1)c1ccco1 + [H]; 112.6
- C-H: FC(COc1cc[c]cc1)c1ccco1 + [H]; 113.7
- C-H: FC(COc1ccccc1)c1[c]cco1 + [H]; 120.2
- C-H: FC(COc1ccccc1)c1c[c]co1 + [H]; 120.1
- C-H: FC(COc1ccccc1)c1cc[c]o1 + [H]; 119.8